Vibrations of CN(C)[C@H](/C=N\O)C(C)(C)n1ncnn1, C8H16N6O, calculated (gas phase, harmonic):

Frequencies (harmonic, cm-1): 48, 51, 67, 97, 106, 170, 197, 216, 226, 242, 245, 254, 272, 284, 316, 324, 348, 357, 402, 430, 468, 491, 538, 584, 675, 715, 722, 730, 846, 877, 897, 919, 929, 962, 997, 1021, 1028, 1042, 1058, 1074, 1113, 1123, 1158, 1177, 1187, 1193, 1220, 1238, 1257, 1285, 1316, 1319, 1333, 1355, 1368, 1382, 1398, 1402, 1423, 1444, 1475, 1485, 1490, 1493, 1497, 1503, 1512, 1515, 1518, 1529, 1701, 2985, 3000, 3051, 3057, 3062, 3080, 3082, 3118, 3123, 3133, 3144, 3149, 3152, 3181, 3294, 3838
Zero-point energy: 682 kJ/mol
Entropy at 298.15 K (vibrations below 60 cm^-1 counted as 60): 515.2 J/(mol K)
Rotational constants (GHz): 0.958, 0.475, 0.403